## Conformers (computed, gas phase, atoms numbered as in the SMILES, hydrogens last, ±0.4 kJ/mol)

### NS(=O)(=O)[C@@]1(B(O)O)C[C@@H](CO)c2cn[nH]c21

conformer: shape | ΔE (kJ/mol)
- 1: H18-N1-S2-O3 168°; N1-S2-C5-B6 170°; S2-C5-B6-O7 -37°; C5-B6-O7-H20 8°; C5-B6-O8-H21 176°; hydrogen bond N1-H···O12 2.19 Å; hydrogen bond O7-H···O3 1.95 Å | 0.00
- 2: H18-N1-S2-O3 165°; N1-S2-C5-B6 -179°; S2-C5-B6-O7 44°; C5-B6-O7-H20 -9°; C5-B6-O8-H21 -177°; hydrogen bond N1-H···O12 2.16 Å; hydrogen bond O7-H···O4 2.02 Å | 1.00
- 3: H18-N1-S2-O3 -124°; N1-S2-C5-B6 -172°; S2-C5-B6-O7 39°; C5-B6-O7-H20 -7°; C5-B6-O8-H21 6°; hydrogen bond O7-H···O4 2.02 Å | 19.81
- 4: H18-N1-S2-O3 50°; N1-S2-C5-B6 -174°; S2-C5-B6-O7 -146°; C5-B6-O7-H20 7°; C5-B6-O8-H21 -8°; hydrogen bond O8-H···O4 2.02 Å | 22.01
- 5: H18-N1-S2-O3 -30°; N1-S2-C5-B6 -60°; S2-C5-B6-O7 -158°; C5-B6-O7-H20 -176°; C5-B6-O8-H21 180° | 42.15

### NS(=O)(=O)[C@@]1(B(O)OCCO)C[C@@H]1O[C@@H]1CC[C@H]2[C@H]1C[C@@H]1CC[C@@H]12

- 1: H25-N1-S2-O3 -112°; N1-S2-C5-B6 158°; S2-C5-B6-O7 -29°; C5-B6-O7-H27 4°; C5-B6-O8-C9 176°; hydrogen bond O7-H···O3 1.88 Å; hydrogen bond O11-H···O7 2.14 Å | 0.00
- 2: H25-N1-S2-O3 -46°; N1-S2-C5-B6 50°; S2-C5-B6-O7 -174°; C5-B6-O7-H27 15°; C5-B6-O8-C9 176°; hydrogen bond O7-H···O14 1.88 Å | 12.45
- 3: H25-N1-S2-O3 -128°; N1-S2-C5-B6 178°; S2-C5-B6-O7 -167°; C5-B6-O7-H27 10°; C5-B6-O8-C9 178°; hydrogen bond O7-H···O14 1.89 Å; hydrogen bond O11-H···O7 2.18 Å | 15.94
- 4: H25-N1-S2-O3 -116°; N1-S2-C5-B6 -66°; S2-C5-B6-O7 -32°; C5-B6-O7-H27 0°; C5-B6-O8-C9 175°; hydrogen bond O7-H···O4 1.99 Å | 16.54

### NS(=O)(=O)[C@@]1(B(O)OCCO)C[C@@H]1O[C@H]1CC[C@@H]2[C@H]1C[C@@H]1CC[C@@H]12

- 1: H25-N1-S2-O3 45°; N1-S2-C5-B6 167°; S2-C5-B6-O7 -32°; C5-B6-O7-H27 2°; C5-B6-O8-C9 177°; hydrogen bond O7-H···O3 1.95 Å | 0.00
- 2: H25-N1-S2-O3 43°; N1-S2-C5-B6 -67°; S2-C5-B6-O7 47°; C5-B6-O7-H27 -177°; C5-B6-O8-C9 178°; hydrogen bond N1-H···O7 2.21 Å | 12.84
- 3: H25-N1-S2-O3 125°; N1-S2-C5-B6 -176°; S2-C5-B6-O7 118°; C5-B6-O7-H27 -6°; C5-B6-O8-C9 178° | 14.08
- 4: H25-N1-S2-O3 118°; N1-S2-C5-B6 -169°; S2-C5-B6-O7 142°; C5-B6-O7-H27 177°; C5-B6-O8-C9 173° | 18.99

### NS(=O)(=O)[C@@]1(C(=O)CF)CC[C@H](C(=O)Oc2cccnc2)C1

- 1: H23-N1-S2-O3 -8°; N1-S2-C5-C6 61°; S2-C5-C6-O7 -131°; C5-C6-C8-F9 161°; C11-C12-C13-O14 -6° | 0.00
- 2: H23-N1-S2-O3 164°; N1-S2-C5-C6 69°; S2-C5-C6-O7 -77°; C5-C6-C8-F9 -168°; C11-C12-C13-O14 -80° | 0.67
- 3: H23-N1-S2-O3 148°; N1-S2-C5-C6 56°; S2-C5-C6-O7 -136°; C5-C6-C8-F9 -91°; C11-C12-C13-O14 -9° | 6.30
- 4: H23-N1-S2-O3 -25°; N1-S2-C5-C6 -102°; S2-C5-C6-O7 -124°; C5-C6-C8-F9 6°; C11-C12-C13-O14 -12° | 12.05
- 5: H23-N1-S2-O3 -141°; N1-S2-C5-C6 55°; S2-C5-C6-O7 -138°; C5-C6-C8-F9 165°; C11-C12-C13-O14 4° | 13.62

### NS(=O)(=O)[C@@]1(C(=O)Nc2cn[nH]c2)CCCSC1

- 1: H19-N1-S2-O3 -168°; N1-S2-C5-C6 -59°; S2-C5-C6-O7 20°; C5-C6-N8-C9 -177°; C6-N8-C9-C10 177°; hydrogen bond N1-H···O7 2.16 Å | 0.00
- 2: H19-N1-S2-O3 136°; N1-S2-C5-C6 51°; S2-C5-C6-O7 -132°; C5-C6-N8-C9 178°; C6-N8-C9-C10 178°; S2 on C5 axial; C6 on C5 equatorial; hydrogen bond N8-H···O4 1.96 Å | 3.60
- 3: H19-N1-S2-O3 -126°; N1-S2-C5-C6 54°; S2-C5-C6-O7 -120°; C5-C6-N8-C9 179°; C6-N8-C9-C10 174°; hydrogen bond N8-H···O3 2.11 Å | 4.45
- 4: H19-N1-S2-O3 59°; N1-S2-C5-C6 53°; S2-C5-C6-O7 -6°; C5-C6-N8-C9 176°; C6-N8-C9-C10 -173°; hydrogen bond N1-H···O7 2.07 Å | 5.52
- 5: H19-N1-S2-O3 117°; N1-S2-C5-C6 -45°; S2-C5-C6-O7 131°; C5-C6-N8-C9 -178°; C6-N8-C9-C10 1°; S2 on C5 axial; C6 on C5 equatorial; hydrogen bond N8-H···O3 2.01 Å | 5.77

### NS(=O)(=O)[C@@]1(C(=O)O)CCC[C@@H]1NC(=O)[C@@H]1CC[C@@H]2O[C@H]2CCS1

- 1: H25-N1-S2-O3 159°; N1-S2-C5-C6 166°; S2-C5-C6-O7 -120°; C5-C6-O8-H27 -178°; C11-C12-N13-C14 141°; hydrogen bond N1-H···O15 1.93 Å; hydrogen bond N13-H···O7 2.20 Å | 0.00
- 2: H25-N1-S2-O3 177°; N1-S2-C5-C6 63°; S2-C5-C6-O7 157°; C5-C6-O8-H27 -180°; C11-C12-N13-C14 140°; hydrogen bond N1-H···O15 1.98 Å | 2.97
- 3: H25-N1-S2-O3 -109°; N1-S2-C5-C6 168°; S2-C5-C6-O7 143°; C5-C6-O8-H27 12°; C11-C12-N13-C14 143°; hydrogen bond N1-H···O15 1.97 Å; hydrogen bond O8-H···O3 1.75 Å | 4.64
- 4: H25-N1-S2-O3 23°; N1-S2-C5-C6 176°; S2-C5-C6-O7 93°; C5-C6-O8-H27 179°; C11-C12-N13-C14 146°; hydrogen bond N1-H···O15 1.96 Å | 11.00